Bond dissociation enthalpy by substituent, calculated (isolated molecules, 298.15 K, ±0.6 kcal/mol):

| substituent | molecule | product | bond dissociation enthalpy (kcal/mol) |
| --- | --- | --- | --- |
| isopropyl | CC(C)CC(N)CCc1ccccc1 | CC(C)[CH]C(N)CCc1ccccc1 + [H] | 99.9 |
| methylthio | CSCC(N)CCc1ccccc1 | CS[CH]C(N)CCc1ccccc1 + [H] | 92.7 |
| carboxy | NC(CCc1ccccc1)CC(=O)O | NC([CH]C(=O)O)CCc1ccccc1 + [H] | 96.5 |
| acetyl | CC(=O)CC(N)CCc1ccccc1 | CC(=O)[CH]C(N)CCc1ccccc1 + [H] | 93.4 |
| aminomethyl | NCCC(N)CCc1ccccc1 | NC[CH]C(N)CCc1ccccc1 + [H] | 100.8 |

| substituent | molecule | product | bond dissociation enthalpy (kcal/mol) |
| --- | --- | --- | --- |
| diazomethyl | CC(=O)Nc1cccnc1C=[N+]=[N-] | CC(=O)Nc1[c]ccnc1C=[N+]=[N-] + [H] | 113.1 |
| methoxy | COc1ncccc1NC(C)=O | COc1ncc[c]c1NC(C)=O + [H] | 113.6 |
| amino | CC(=O)Nc1cccnc1N | CC(=O)Nc1[c]ccnc1N + [H] | 112.7 |
| H | CC(=O)Nc1cccnc1 (3-acetamidopyridine) | CC(=O)Nc1[c]ccnc1 + [H] | 113.0 |
| acetoxy | CC(=O)Nc1cccnc1OC(C)=O | CC(=O)Nc1[c]ccnc1OC(C)=O + [H] | 113.5 |

| substituent | molecule | product | bond dissociation enthalpy (kcal/mol) |
| --- | --- | --- | --- |
| cyanomethyl | N#CCCC(N)C(N)=O | N#CC[CH]C(N)C(N)=O + [H] | 100.5 |
| dimethylamino | CN(C)CC(N)C(N)=O | CN(C)[CH]C(N)C(N)=O + [H] | 95.3 |
| aminomethyl | NCCC(N)C(N)=O | NC[CH]C(N)C(N)=O + [H] | 99.5 |
| 4-cyanophenyl | N#Cc1ccc(CC(N)C(N)=O)cc1 | N#Cc1ccc([CH]C(N)C(N)=O)cc1 + [H] | 90.4 |
| methyl | CCC(N)C(N)=O | C[CH]C(N)C(N)=O + [H] | 98.1 |